# Tautomeric equilibria, calculated (gas phase, 298.15 K, ±1.7 kJ/mol)

tautomer A: tautomer B; ΔH (A to B) (kJ/mol); ΔG (A to B) (kJ/mol)
- N=C(O)C1(Cl)CCNC1: NC(=O)C1(Cl)CCNC1; -54.5; -55.2